**Computed proton affinities (isolated molecules, 298.15 K, from a machine-learned potential, ±0.5 kcal/mol)**

CC([SiH3])=S:

{"ion_formed": "CC([SiH3])=[SH+]", "atom": "S", "proton_affinity_kcal_per_mol": 199.7}

CCC(=S)CC#N:

{"ion_formed": "CCC(=[SH+])CC#N", "atom": "S", "proton_affinity_kcal_per_mol": 190.2}
{"ion_formed": "CCC(=S)CC#[NH+]", "atom": "N", "proton_affinity_kcal_per_mol": 189.7}

CCC(=S)CC(N)=O:

{"ion_formed": "CCC(=S)CC(N)=[OH+]", "atom": "O", "proton_affinity_kcal_per_mol": 214.3}
{"ion_formed": "CCC(=[SH+])CC(N)=O", "atom": "S", "proton_affinity_kcal_per_mol": 202.4}

CCC(=S)CCC(C)=O:

{"ion_formed": "CCC(=[SH+])CCC(C)=O", "atom": "S", "proton_affinity_kcal_per_mol": 208.9}
{"ion_formed": "CCC(=S)CCC(C)=[OH+]", "atom": "O", "proton_affinity_kcal_per_mol": 208.9}

CCC(=S)CCOC:

{"ion_formed": "CCC(=[SH+])CCOC", "atom": "S", "proton_affinity_kcal_per_mol": 210.2}
{"ion_formed": "CCC(=S)CC[OH+]C", "atom": "O", "proton_affinity_kcal_per_mol": 208.6}

CCC(=S)CN(C)C:

{"ion_formed": "CCC(=S)C[NH+](C)C", "atom": "N", "proton_affinity_kcal_per_mol": 231.6}

CCCC=S:

{"ion_formed": "CCCC=[SH+]", "atom": "S", "proton_affinity_kcal_per_mol": 196.9}